# Reaction enthalpies from bond strengths (calculated, isolated molecules, 298.15 K, bond dissociation enthalpies in kJ/mol, ±3 kJ/mol)

COC(=O)c1cc2ccc(N)cc2o1 + chloromethane (CCl) → COC(=O)c1cc2ccc(C)cc2o1 + NCl; broken C-N in COC(=O)c1cc2ccc(N)cc2o1 436.9, C-Cl in chloromethane (CCl) 349.7; formed C-C in COC(=O)c1cc2ccc(C)cc2o1 433.4, N-Cl in NCl 256.4; ΔH 786.6 - 689.8 = 96.8 kJ/mol